Reaction thermochemistry (computed, isolated molecules, 298.15 K, ±0.7 kcal/mol)

reaction: type, ΔH (kcal/mol), ΔG (kcal/mol), log10 K
- ClC(Cl)c1ccco1 + O[N+](=O)[O-] ⇌ O=[N+]([O-])c1ccc(C(Cl)Cl)o1 + O: nitration of the aromatic ring with nitric acid, -23.5, -22.1, 16.2